**Calculated vibrations (isolated molecules, harmonic)**

C[Si](C)(C)[C@H]1CC[C@@](F)(B(O)O)C[C@@H]1Cl, C9H19BClFO2Si:

Harmonic vibrations (cm^-1): 36, 42, 47, 90, 117, 128, 153, 164, 170, 182, 195, 204, 211, 220, 225, 261, 268, 289, 329, 344, 350, 399, 423, 476, 494, 556, 570, 629, 660, 671, 680, 693, 698, 701, 718, 766, 768, 790, 847, 862, 866, 876, 916, 959, 970, 1004, 1023, 1045, 1057, 1071, 1096, 1126, 1155, 1200, 1213, 1248, 1272, 1286, 1288, 1289, 1295, 1313, 1340, 1375, 1379, 1391, 1435, 1447, 1457, 1462, 1463, 1469, 1474, 1480, 1491, 1497, 1511, 2998, 3023, 3024, 3027, 3029, 3039, 3042, 3079, 3092, 3097, 3102, 3104, 3105, 3111, 3112, 3114, 3135, 3835, 3840
Zero-point energy: 175.2 kcal/mol
Entropy at 298.15 K (vibrations below 60 cm^-1 counted as 60): 572.0 J/(mol K)
Rotational constants (GHz): 0.744, 0.299, 0.271

C[Si](C)(C)[C@H]1CC[C@H](OC(=O)[C@H]2CC[C@H]2Cc2csnn2)S1, C15H24N2O2S2Si:

Harmonic vibrations (cm^-1): 15, 21, 36, 45, 54, 57, 73, 76, 102, 128, 136, 146, 149, 160, 165, 177, 188, 209, 214, 219, 249, 256, 285, 289, 307, 324, 333, 394, 449, 465, 516, 529, 562, 571, 609, 638, 652, 662, 678, 687, 698, 704, 708, 733, 750, 763, 771, 776, 781, 792, 811, 861, 863, 867, 874, 897, 902, 912, 920, 924, 952, 967, 988, 998, 1012, 1041, 1051, 1078, 1093, 1107, 1126, 1144, 1160, 1171, 1192, 1204, 1208, 1220, 1248, 1258, 1261, 1271, 1275, 1285, 1287, 1290, 1294, 1300, 1315, 1342, 1348, 1360, 1370, 1397, 1419, 1458, 1460, 1462, 1470, 1471, 1477, 1478, 1485, 1491, 1500, 1500, 1523, 1777, 3024, 3026, 3026, 3027, 3039, 3046, 3062, 3066, 3069, 3080, 3087, 3087, 3105, 3106, 3107, 3108, 3114, 3116, 3122, 3127, 3127, 3128, 3148, 3252
Zero-point energy: 234.3 kcal/mol
Entropy at 298.15 K (vibrations below 60 cm^-1 counted as 60): 698.1 J/(mol K)
Rotational constants (GHz): 0.350, 0.165, 0.132

C[Si](C)(C)[C@H]1CC[C@H](OC(=O)[C@H]2CC[C@@H]2Cc2csnn2)S1, C15H24N2O2S2Si:

Harmonic vibrations (cm^-1): 16, 27, 36, 39, 47, 60, 62, 74, 100, 110, 124, 146, 158, 161, 171, 173, 176, 193, 199, 225, 237, 252, 268, 292, 319, 335, 354, 371, 396, 440, 496, 521, 544, 571, 609, 619, 652, 656, 679, 700, 702, 706, 713, 725, 748, 757, 770, 787, 799, 818, 843, 845, 863, 865, 878, 886, 906, 918, 930, 942, 957, 981, 995, 1007, 1025, 1039, 1052, 1095, 1095, 1112, 1128, 1143, 1161, 1172, 1176, 1211, 1232, 1233, 1257, 1268, 1271, 1280, 1283, 1287, 1288, 1289, 1294, 1299, 1329, 1334, 1354, 1362, 1374, 1395, 1424, 1457, 1459, 1461, 1469, 1470, 1477, 1482, 1486, 1488, 1495, 1509, 1530, 1778, 3014, 3024, 3025, 3028, 3036, 3044, 3055, 3056, 3062, 3078, 3087, 3096, 3102, 3103, 3107, 3107, 3109, 3110, 3111, 3118, 3119, 3122, 3144, 3257
Zero-point energy: 234.3 kcal/mol
Entropy at 298.15 K (vibrations below 60 cm^-1 counted as 60): 704.2 J/(mol K)
Rotational constants (GHz): 0.399, 0.152, 0.128

C[Si](C)(C)[C@H]1CC[C@@H](OC(=O)[C@H]2CC[C@H]2Cc2csnn2)S1, C15H24N2O2S2Si:

Harmonic vibrations (cm^-1): 13, 19, 27, 40, 47, 64, 79, 88, 103, 115, 134, 142, 151, 158, 166, 178, 185, 196, 206, 228, 253, 261, 269, 309, 320, 350, 378, 405, 438, 455, 461, 526, 568, 586, 606, 615, 644, 652, 678, 682, 702, 704, 721, 730, 754, 765, 768, 784, 801, 809, 822, 863, 864, 873, 878, 895, 901, 910, 917, 936, 956, 962, 990, 991, 995, 1036, 1059, 1069, 1072, 1104, 1135, 1145, 1162, 1170, 1182, 1206, 1208, 1250, 1260, 1270, 1272, 1278, 1285, 1287, 1287, 1291, 1296, 1308, 1320, 1345, 1354, 1365, 1365, 1379, 1398, 1457, 1460, 1460, 1469, 1471, 1476, 1479, 1483, 1491, 1492, 1504, 1538, 1769, 3018, 3026, 3026, 3030, 3040, 3043, 3055, 3065, 3071, 3080, 3093, 3097, 3107, 3109, 3109, 3110, 3111, 3114, 3116, 3124, 3128, 3135, 3147, 3262
Zero-point energy: 234.5 kcal/mol
Entropy at 298.15 K (vibrations below 60 cm^-1 counted as 60): 697.1 J/(mol K)
Rotational constants (GHz): 0.322, 0.142, 0.125

C[Si](C)(C)[C@H]1CC[C@H](OC(=O)c2nncc3nnccc23)CN1, C15H21N5O2Si:

Harmonic vibrations (cm^-1): 10, 22, 31, 38, 67, 81, 92, 113, 137, 139, 151, 160, 168, 177, 187, 196, 212, 224, 235, 245, 279, 295, 343, 364, 372, 389, 434, 445, 464, 467, 475, 521, 540, 568, 613, 634, 677, 684, 693, 695, 700, 714, 761, 770, 788, 792, 808, 828, 843, 848, 861, 863, 875, 878, 915, 918, 945, 962, 978, 986, 995, 1013, 1051, 1058, 1065, 1081, 1114, 1146, 1149, 1160, 1196, 1203, 1245, 1250, 1276, 1286, 1288, 1295, 1297, 1309, 1314, 1324, 1340, 1350, 1375, 1378, 1396, 1404, 1418, 1434, 1458, 1462, 1462, 1469, 1473, 1478, 1484, 1495, 1496, 1497, 1515, 1564, 1611, 1636, 1762, 2884, 2964, 3024, 3028, 3029, 3032, 3036, 3083, 3085, 3095, 3106, 3106, 3108, 3110, 3111, 3112, 3117, 3196, 3211, 3250, 3536
Zero-point energy: 221.5 kcal/mol
Entropy at 298.15 K (vibrations below 60 cm^-1 counted as 60): 666.0 J/(mol K)
Rotational constants (GHz): 0.798, 0.080, 0.076

C[Si](C)(C)[C@H]1CC[C@H](O[C@]23NCO[C@H](S(N)(=O)=O)[C@@]2(Cl)S3)S1, C11H21ClN2O4S3Si:

Harmonic vibrations (cm^-1): 16, 20, 35, 41, 68, 79, 84, 103, 118, 143, 149, 156, 163, 170, 177, 181, 198, 204, 211, 216, 229, 255, 261, 275, 291, 311, 324, 328, 350, 392, 408, 417, 433, 471, 503, 528, 549, 562, 582, 606, 609, 614, 650, 664, 680, 700, 705, 727, 738, 760, 768, 775, 782, 807, 838, 863, 864, 867, 886, 906, 910, 917, 943, 962, 1005, 1046, 1067, 1073, 1090, 1107, 1144, 1146, 1179, 1182, 1197, 1214, 1250, 1262, 1264, 1286, 1288, 1291, 1296, 1297, 1341, 1345, 1356, 1364, 1370, 1407, 1430, 1458, 1460, 1461, 1469, 1471, 1476, 1483, 1490, 1503, 1522, 1577, 3026, 3026, 3026, 3044, 3050, 3063, 3092, 3098, 3106, 3108, 3109, 3110, 3110, 3111, 3113, 3114, 3120, 3170, 3538, 3551, 3660
Zero-point energy: 208.1 kcal/mol
Entropy at 298.15 K (vibrations below 60 cm^-1 counted as 60): 708.9 J/(mol K)
Rotational constants (GHz): 0.545, 0.095, 0.092